Enthalpies of isomers (computed, gas phase, 298.15 K)

C12H13N5O2S (±1.3 kJ/mol)

isomer	relative enthalpy (kJ/mol)
Cc1c(S)c(C(N)=O)cc(CO)c1/C=N/c1cn[nH]n1	0
Cc1c(S)c(C(N)=O)cc(CO)c1/C=N\c1cn[nH]n1	16

C8H9NO3 (±0.9 kJ/mol)

isomer	relative enthalpy (kJ/mol)
C#C[C@H]1CCC(=O)[C@H]([N+](=O)[O-])C1	0
C#C[C@H]1CCC(=O)[C@@H]([N+](=O)[O-])C1	5

C7H7NO3 (±2 kJ/mol)

isomer	relative enthalpy (kJ/mol)
O=C(O)Cc1cccnc1O	0
O=C(O)Cc1ncccc1O	19
O=C(O)c1ncccc1CO	40
COOc1ncccc1C=O	399
Cc1cccc(O[N+](=O)[O-])c1	450

C8H12 (±0.8 kJ/mol)

isomer	relative enthalpy (kJ/mol)
C=C/C=C/CC1CC1	0
C=C/C=C\CC1CC1	6

C18H29BrN2OS (±1.4 kJ/mol)

isomer	relative enthalpy (kJ/mol)
C#C[C@H]1C[C@@H](O[C@H]2CC[C@H](Br)[C@H](CN)N2)CC[C@H]2[C@@H]1C[C@@H]2SC	0
C#C[C@H]1C[C@H](O[C@H]2CC[C@@H](Br)[C@@H](CN)N2)CC[C@H]2[C@H]1C[C@H]2SC	3
C#C[C@H]1C[C@H](O[C@H]2CC[C@H](Br)[C@H](CN)N2)CC[C@H]2[C@@H]1C[C@H]2SC	3
C#C[C@H]1C[C@H](O[C@H]2CC[C@@H](Br)[C@H](CN)N2)CC[C@@H]2[C@H]1C[C@@H]2SC	14

C8H8OS (±1.9 kJ/mol)

isomer	relative enthalpy (kJ/mol)
C=C(c1cccs1)[C@H]1CO1	0
C=Cc1ccc([C@H]2CO2)s1	1
C#CCc1ccc(SC)o1	55